Relaxed molecules: calculated positions (Å); atoms in the order of the SMILES, hydrogens last

CC(=O)C/C=C(\C)OC(F)(F)F

Angles: C1–C2–O3 122°, C1–C2–C4 117°, O3–C2–C4 121°, C2–C4–C5 111°, C4–C5–C6 122°, C5–C6–C7 128°, C5–C6–O8 124°, C7–C6–O8 108°, C6–O8–C9 121°, O8–C9–F10 113°, O8–C9–F11 113°, O8–C9–F12 107°, F10–C9–F11 107°, F10–C9–F12 108°, F11–C9–F12 108°

atom x y z
C1 -0.328 0.718 -2.699
C2 -0.702 -0.533 -1.950
O3 -0.394 -1.637 -2.342
C4 -1.468 -0.347 -0.651
C5 -0.585 0.273 0.403
C6 0.332 -0.430 1.069
C7 0.638 -1.879 0.933
O8 1.182 0.102 2.043
C9 1.175 1.415 2.337
F10 1.462 2.181 1.284
F11 0.005 1.831 2.825
F12 2.100 1.616 3.257
H13 0.170 1.422 -2.031
H14 0.319 0.474 -3.535
H15 -1.234 1.203 -3.066
H16 -1.847 -1.319 -0.345
H17 -2.319 0.312 -0.828
H18 -0.698 1.330 0.586
H19 0.045 -2.336 0.148
H20 0.455 -2.389 1.877
H21 1.691 -2.008 0.685

O=CC#CCC(F)F

Angles: O1–C2–C3 123°, C2–C3–C4 178°, C3–C4–C5 177°, C4–C5–C6 112°, C5–C6–F7 110°, C5–C6–F8 109°, F7–C6–F8 107°

atom x y z
O1 0.623 -2.850 2.233
C2 0.080 -1.782 2.392
C3 -0.152 -0.839 1.319
C4 -0.369 -0.025 0.454
C5 -0.598 0.912 -0.639
C6 0.466 0.790 -1.709
F7 1.660 1.200 -1.222
F8 0.144 1.615 -2.737
H9 -0.274 -1.461 3.382
H10 -0.599 1.940 -0.279
H11 -1.566 0.713 -1.097
H12 0.583 -0.219 -2.097

O=[N+]([O-])COC(=S)CC(F)(F)F

Angles: O1–N2–O3 127°, O1–N2–C4 119°, O3–N2–C4 114°, N2–C4–O5 111°, C4–O5–C6 118°, O5–C6–S7 126°, O5–C6–C8 109°, S7–C6–C8 125°, C6–C8–C9 113°, C8–C9–F10 112°, C8–C9–F11 112°, C8–C9–F12 110°, F10–C9–F11 107°, F10–C9–F12 108°, F11–C9–F12 108°

atom x y z
O1 -1.508 -1.401 2.070
N2 -1.876 -1.884 1.021
O3 -2.857 -2.581 0.837
C4 -1.047 -1.644 -0.221
O5 0.000 -0.771 0.033
C6 -0.279 0.553 0.090
S7 -1.733 1.224 -0.122
C8 0.986 1.309 0.381
C9 1.875 1.454 -0.837
F10 2.304 0.277 -1.297
F11 1.243 2.067 -1.840
F12 2.950 2.184 -0.529
H13 -1.740 -1.275 -0.971
H14 -0.618 -2.605 -0.482
H15 1.560 0.786 1.144
H16 0.738 2.309 0.721

O=C1N[C@H](Br)[C@@H]1C(F)F

Angles: O1–C2–N3 133°, O1–C2–C6 137°, N3–C2–C6 90°, C2–N3–C4 96°, N3–C4–Br5 114°, N3–C4–C6 88°, Br5–C4–C6 117°, C2–C6–C4 85°, C2–C6–C7 117°, C4–C6–C7 120°, C6–C7–F8 109°, C6–C7–F9 109°, F8–C7–F9 107°

atom x y z
O1 2.146 -0.291 -1.234
C2 0.990 -0.334 -0.942
N3 -0.171 -0.330 -1.687
C4 -1.065 -0.302 -0.568
Br5 -2.089 1.359 -0.420
C6 0.165 -0.441 0.362
C7 0.418 0.595 1.423
F8 1.643 0.378 1.954
F9 -0.492 0.442 2.420
H10 -0.341 -0.181 -2.669
H11 -1.809 -1.087 -0.527
H12 0.237 -1.428 0.817
H13 0.369 1.622 1.069

CCCc1cccc(C(=O)O)c1

Angles: C1–C2–C3 112°, C2–C3–C4 112°, C3–C4–C5 121°, C3–C4–C12 121°, C5–C4–C12 118°, C4–C5–C6 121°, C5–C6–C7 120°, C6–C7–C8 119°, C7–C8–C9 122°, C7–C8–C12 120°, C9–C8–C12 118°, C8–C9–O10 125°, C8–C9–O11 113°, O10–C9–O11 122°, C4–C12–C8 121°

atom x y z
C1 0.288 1.662 3.471
C2 0.254 0.659 2.328
C3 0.503 1.325 0.975
C4 0.477 0.341 -0.160
C5 1.638 -0.325 -0.558
C6 1.612 -1.266 -1.581
C7 0.419 -1.560 -2.228
C8 -0.748 -0.904 -1.837
C9 -2.051 -1.172 -2.489
O10 -3.093 -0.644 -2.191
O11 -1.970 -2.089 -3.477
C12 -0.715 0.038 -0.811
H13 0.106 1.179 4.430
H14 -0.469 2.433 3.334
H15 1.258 2.157 3.525
H16 1.006 -0.117 2.486
H17 -0.713 0.151 2.301
H18 -0.254 2.094 0.809
H19 1.471 1.832 0.999
H20 2.574 -0.098 -0.064
H21 2.523 -1.766 -1.879
H22 0.386 -2.284 -3.028
H23 -2.866 -2.180 -3.821
H24 -1.635 0.533 -0.534

OC[C@@H]1C=C[C@H](C2CCC2)C=C1

Angles: O1–C2–C3 113°, C2–C3–C4 111°, C2–C3–C12 110°, C4–C3–C12 112°, C3–C4–C5 124°, C4–C5–C6 124°, C5–C6–C7 113°, C5–C6–C11 112°, C7–C6–C11 110°, C6–C7–C8 121°, C6–C7–C10 120°, C8–C7–C10 88°, C7–C8–C9 88°, C8–C9–C10 88°, C7–C10–C9 88°, C6–C11–C12 124°, C3–C12–C11 124°

atom x y z
O1 -1.110 0.361 2.433
C2 -2.140 1.172 1.907
C3 -1.984 1.425 0.402
C4 -2.043 0.148 -0.377
C5 -1.047 -0.311 -1.135
C6 0.267 0.390 -1.312
C7 1.463 -0.448 -0.846
C8 1.679 -1.883 -1.380
C9 2.227 -2.258 0.015
C10 1.487 -1.027 0.585
C11 0.282 1.718 -0.615
C12 -0.716 2.181 0.140
H13 -0.275 0.690 2.087
H14 -3.073 0.644 2.101
H15 -2.181 2.136 2.427
H16 -2.836 2.057 0.119
H17 -2.960 -0.426 -0.298
H18 -1.183 -1.245 -1.666
H19 0.417 0.568 -2.386
H20 2.374 0.131 -1.016
H21 2.328 -2.011 -2.243
H22 0.730 -2.385 -1.568
H23 3.307 -2.129 0.062
H24 1.967 -3.234 0.416
H25 1.981 -0.448 1.364
H26 0.480 -1.289 0.913
H27 1.174 2.321 -0.744
H28 -0.619 3.152 0.615

CS[C@H](Cc1ccc(N)cc1)C(=O)O

Angles: C1–S2–C3 102°, S2–C3–C4 114°, S2–C3–C12 108°, C4–C3–C12 112°, C3–C4–C5 111°, C4–C5–C6 121°, C4–C5–C11 121°, C6–C5–C11 118°, C5–C6–C7 121°, C6–C7–C8 120°, C7–C8–N9 121°, C7–C8–C10 119°, N9–C8–C10 121°, C8–C10–C11 121°, C5–C11–C10 121°, C3–C12–O13 125°, C3–C12–O14 112°, O13–C12–O14 123°

atom x y z
C1 -3.601 -1.827 1.048
S2 -2.700 -2.463 -0.378
C3 -1.375 -1.228 -0.555
C4 -0.512 -1.053 0.692
C5 0.679 -0.174 0.418
C6 1.828 -0.695 -0.176
C7 2.919 0.110 -0.471
C8 2.889 1.474 -0.175
N9 3.960 2.301 -0.525
C10 1.744 2.005 0.417
C11 0.656 1.189 0.707
C12 -2.010 0.070 -0.981
O13 -2.471 0.890 -0.225
O14 -2.042 0.211 -2.317
H15 -3.896 -0.792 0.890
H16 -3.018 -1.917 1.960
H17 -4.490 -2.448 1.133
H18 -0.778 -1.610 -1.382
H19 -1.118 -0.620 1.485
H20 -0.190 -2.043 1.016
H21 1.876 -1.753 -0.407
H22 3.799 -0.318 -0.933
H23 4.033 3.138 0.030
H24 4.846 1.827 -0.583
H25 1.702 3.061 0.648
H26 -0.228 1.621 1.158
H27 -2.503 1.040 -2.493

N#CCCC(=O)C(=O)CC(F)F

Angles: N1–C2–C3 179°, C2–C3–C4 111°, C3–C4–C5 111°, C4–C5–O6 124°, C4–C5–C7 116°, O6–C5–C7 120°, C5–C7–O8 120°, C5–C7–C9 116°, O8–C7–C9 124°, C7–C9–C10 112°, C9–C10–F11 109°, C9–C10–F12 109°, F11–C10–F12 107°

atom x y z
N1 1.063 -4.073 2.946
C2 0.437 -3.182 2.557
C3 -0.330 -2.047 2.048
C4 0.448 -1.299 0.971
C5 -0.343 -0.136 0.444
O6 -1.448 0.164 0.836
C7 0.326 0.706 -0.652
O8 1.450 0.439 -1.006
C9 -0.479 1.858 -1.191
C10 0.104 2.396 -2.469
F11 -0.556 3.530 -2.818
F12 -0.088 1.495 -3.466
H13 -0.569 -1.382 2.876
H14 -1.276 -2.410 1.651
H15 0.705 -1.950 0.134
H16 1.402 -0.927 1.348
H17 -1.512 1.555 -1.355
H18 -0.499 2.645 -0.435
H19 1.167 2.617 -2.416